# Tautomeric equilibria (calculated, isolated molecules, 298.15 K, from a machine-learned potential, ±0.6 kcal/mol)

tautomer A: tautomer B; ΔH (A to B) (kcal/mol); ΔG (A to B) (kcal/mol)
OC(=CC1CC1)Cc1ccc(Cl)cc1: OC(=Cc1ccc(Cl)cc1)CC1CC1; -1.2; -1.2
O=C(Cc1ccc(Cl)cc1)CC1CC1: OC(=Cc1ccc(Cl)cc1)CC1CC1; 7.3; 7.6